Enthalpies of homolysis, computed (gas phase, 298.15 K, ±1.9 kJ/mol)

**Cc1cc[nH]c(=O)c1**

bond	radicals formed	enthalpy of homolysis (kJ/mol)
C-C	[CH3] (methyl radical) + O=c1c[c]cc[nH]1	431
C-H	[CH2]c1cc[nH]c(=O)c1 + [H] (hydrogen atom)	379
C-H	Cc1[c]c[nH]c(=O)c1 + [H] (hydrogen atom)	488
C-H	Cc1c[c][nH]c(=O)c1 + [H] (hydrogen atom)	473
N-H	CC1=CC(=O)[N]C=C1 + [H] (hydrogen atom)	404
C-H	Cc1[c]c(=O)[nH]cc1 + [H] (hydrogen atom)	485

**CC(C)(N)CC#N**

bond	radicals formed	enthalpy of homolysis (kJ/mol)
C-C	[CH3] (methyl radical) + C[C](N)CC#N	348
C-N	C[C](C)CC#N + [NH2] (amino radical)	366
C-C	C[C](C)N + [CH2]C#N	323
C-C	[CH2]C(C)(C)N + [C]#N	512
C-H	[CH2]C(C)(N)CC#N + [H] (hydrogen atom)	427
N-H	CC(C)([NH])CC#N + [H] (hydrogen atom)	424
C-H	CC(C)(N)[CH]C#N + [H] (hydrogen atom)	393

**CP(C)(=O)C1CCCO1**

bond	radicals formed	enthalpy of homolysis (kJ/mol)
C-P	[CH3] (methyl radical) + C[P](=O)C1CCCO1	359
C-P	C[P](C)=O + [CH]1CCCO1	327
C-H	[CH2]P(C)(=O)C1CCCO1 + [H] (hydrogen atom)	430
C-H	CP(C)(=O)[C]1CCCO1 + [H] (hydrogen atom)	373
C-H	CP(C)(=O)C1[CH]CCO1 + [H] (hydrogen atom)	406
C-H	CP(C)(=O)C1C[CH]CO1 + [H] (hydrogen atom)	412
C-H	CP(C)(=O)C1CC[CH]O1 + [H] (hydrogen atom)	394

**COc1cscc1O**

bond	radicals formed	enthalpy of homolysis (kJ/mol)
C-O	[CH3] (methyl radical) + [O]c1cscc1O	238
C-O	C[O] (methoxy radical) + Oc1[c]csc1	437
C-O	COc1[c]csc1 + [OH] (hydroxyl radical)	474
C-H	[CH2]Oc1cscc1O + [H] (hydrogen atom)	412
C-H	COc1[c]scc1O + [H] (hydrogen atom)	496
C-H	COc1cs[c]c1O + [H] (hydrogen atom)	500
O-H	COc1cscc1[O] + [H] (hydrogen atom)	350

**CCC1C2C=CC=CC21**

bond	radicals formed	enthalpy of homolysis (kJ/mol)
C-C	[CH3] (methyl radical) + [CH2]C1C2C=CC=CC12	360
C-C	[CH2]C (ethyl radical) + [CH]1C2C=CC=CC12	411
C-H	[CH2]CC1C2C=CC=CC21 + [H] (hydrogen atom)	425
C-H	C[CH]C1C2C=CC=CC12 + [H] (hydrogen atom)	403
C-H	CC[C]1C2C=CC=CC12 + [H] (hydrogen atom)	439
C-H	CCC1[C]2C=CC=CC21 + [H] (hydrogen atom)	430
C-H	CCC1C2[C]=CC=CC21 + [H] (hydrogen atom)	459
C-H	CCC1C2C=[C]C=CC21 + [H] (hydrogen atom)	468

**COc1ccc(N)nn1**

bond	radicals formed	enthalpy of homolysis (kJ/mol)
C-O	[CH3] (methyl radical) + Nc1ccc([O])nn1	285
C-O	C[O] (methoxy radical) + Nc1cc[c]nn1	436
C-N	COc1cc[c]nn1 + [NH2] (amino radical)	439
C-H	[CH2]Oc1ccc(N)nn1 + [H] (hydrogen atom)	413
C-H	COc1[c]cc(N)nn1 + [H] (hydrogen atom)	472
C-H	COc1c[c]c(N)nn1 + [H] (hydrogen atom)	464
N-H	COc1ccc([NH])nn1 + [H] (hydrogen atom)	390

**CS(=O)C1C=CC=C1**

bond	radicals formed	enthalpy of homolysis (kJ/mol)
C-S	[CH3] (methyl radical) + O=[S]C1C=CC=C1	228
C-S	C[S]=O + [CH]1C=CC=C1	152
C-H	[CH2]S(=O)C1C=CC=C1 + [H] (hydrogen atom)	423
C-H	CS(=O)[C]1C=CC=C1 + [H] (hydrogen atom)	347
C-H	CS(=O)C1[C]=CC=C1 + [H] (hydrogen atom)	488
C-H	CS(=O)C1C=[C]C=C1 + [H] (hydrogen atom)	484

**C#CCCC(C)Cl**

bond	radicals formed	enthalpy of homolysis (kJ/mol)
C-C	[C]#C + [CH2]CC(C)Cl	526
C-C	C#C[CH2] + [CH2]C(C)Cl	331
C-C	C#CC[CH2] + C[CH]Cl	375
C-C	C#CCC[CH]Cl + [CH3] (methyl radical)	374
C-Cl	C#CCC[CH]C + [Cl] (chlorine atom)	360
C-H	[C]#CCCC(C)Cl + [H] (hydrogen atom)	557
C-H	C#C[CH]CC(C)Cl + [H] (hydrogen atom)	377
C-H	C#CC[CH]C(C)Cl + [H] (hydrogen atom)	417
C-H	C#CCC[C](C)Cl + [H] (hydrogen atom)	405
C-H	C#CCCC([CH2])Cl + [H] (hydrogen atom)	426